**Computed reaction enthalpies from bond strengths (gas phase, 298.15 K, bond dissociation enthalpies in kcal/mol, machine-learned potential, ±0.5 kcal/mol)**

C=CC(=O)CCOC + S -> COCCC(=O)C=CS + [H][H]: ΔH 8.1 kcal/mol
  broken: C-H in C=CC(=O)CCOC 110.7, S-H in S 90.9
  formed: C-S in COCCC(=O)C=CS 89.4, H-H in [H][H] 104.1